Calculated conformers (gas phase, atoms numbered as in the SMILES, hydrogens last, from a machine-learned potential, ±0.004 eV)

**C=CN1C[C@H](C(N)=O)CC1=O**

conformer	shape	ΔE (eV)
1	C1-C2-N3-C4 -1°; C4-C5-C6-N7 128°; C5-C6-N7-H18 5°	0.000
2	C1-C2-N3-C4 -1°; C4-C5-C6-N7 177°; C5-C6-N7-H18 9°	0.021
3	C1-C2-N3-C4 4°; C4-C5-C6-N7 -43°; C5-C6-N7-H18 -175°	0.032
4	C1-C2-N3-C4 0°; C4-C5-C6-N7 175°; C5-C6-N7-H18 8°	0.043
5	C1-C2-N3-C4 0°; C4-C5-C6-N7 90°; C5-C6-N7-H18 12°	0.065

**C=CN1C[C@H](C)CC1=O**

conformer	shape	ΔE (eV)
1	C1-C2-N3-C4 -1°	0.000
2	C1-C2-N3-C4 0°	0.004
3	C1-C2-N3-C4 175°	0.147
4	C1-C2-N3-C4 -176°	0.151

**C=CN1C[C@H](C2CC2)CC1=O**

conformer	shape	ΔE (eV)
1	C1-C2-N3-C4 -1°; C4-C5-C6-C7 85°	0.000
2	C1-C2-N3-C4 0°; C4-C5-C6-C7 89°	0.004
3	C1-C2-N3-C4 -1°; C4-C5-C6-C7 45°	0.040
4	C1-C2-N3-C4 -1°; C4-C5-C6-C7 -150°	0.040
5	C1-C2-N3-C4 -1°; C4-C5-C6-C7 -160°	0.041